# Heats of reaction, computed (gas phase, 298.15 K, ±2 kJ/mol)

| reaction | type | reaction enthalpy (kJ/mol) |
| --- | --- | --- |
| CC(N)C(C)(C)C + chlorine (ClCl) -> CC(C)(C)C(C)(N)Cl + hydrogen chloride (Cl) | chlorination of a saturated carbon | -152 |